**Calculated geometry and vibrations (isolated molecules, Å, at the energy minimum)**

C#C[C@H](C=O)/C=C/CCO, C8H10O2:

Vibrational wavenumbers, cm⁻¹: 39, 68, 101, 110, 126, 164, 214, 266, 312, 359, 391, 468, 488, 508, 603, 651, 669, 716, 782, 859, 870, 928, 963, 1001, 1004, 1021, 1092, 1119, 1130, 1208, 1228, 1262, 1309, 1331, 1345, 1362, 1392, 1408, 1426, 1486, 1515, 1724, 1777, 2175, 2969, 3005, 3021, 3048, 3100, 3104, 3151, 3164, 3461, 3764
Zero-point energy: 423 kJ/mol
Entropy at 298.15 K (vibrations below 60 cm^-1 counted as 60): 434.1 J/(mol K)
Rotational constants (GHz): 1.967, 0.860, 0.680

20
C8H10O2
C 0.4998 0.4782 -2.4482
C -0.9462 0.2520 0.0767
H -1.2581 -2.0501 1.4579
H 1.4242 2.0270 -1.4137
H -1.2611 -0.3441 -0.7738
C -1.6784 0.0679 1.3660
H 0.7556 -0.8790 1.6876
H 0.4902 1.5742 0.8263
O 0.2164 -1.0066 2.4764
H -2.7477 -0.0641 1.1943
H 3.0994 0.2004 -1.6879
C 0.0734 -0.0057 -3.4658
H -0.3180 -0.4151 -4.3639
C -1.1316 -1.1650 2.0903
C 2.3245 0.1806 -0.9051
C 1.0719 1.0094 -1.2119
O 2.4650 -0.4651 0.1008
H -1.5387 0.9350 2.0121
H -1.6907 -1.3293 3.0095
C 0.1501 0.9996 -0.0275

C#C[C@H](C=O)/C=C\CCO, C8H10O2:

Vibrational wavenumbers, cm⁻¹: 45, 77, 85, 128, 150, 167, 209, 256, 287, 402, 478, 485, 519, 537, 564, 647, 658, 666, 764, 817, 863, 915, 998, 1010, 1015, 1036, 1081, 1098, 1139, 1204, 1240, 1256, 1271, 1291, 1348, 1396, 1400, 1418, 1441, 1494, 1515, 1712, 1778, 2176, 2973, 3015, 3040, 3047, 3094, 3103, 3150, 3176, 3462, 3766
Zero-point energy: 424 kJ/mol
Entropy at 298.15 K (vibrations below 60 cm^-1 counted as 60): 430.3 J/(mol K)
Rotational constants (GHz): 2.029, 0.891, 0.713

20
C8H10O2
O -0.7505 -1.0831 2.1473
C -0.4286 1.3899 -0.4438
H 2.7725 1.9135 0.6859
C 1.0579 1.5300 -0.5593
H -2.1956 0.3055 -0.1909
C -0.6729 -1.7412 1.1422
H -0.9941 2.3148 -0.4246
H 0.6774 0.4522 1.8711
C -1.7077 -2.7730 -2.0021
H -2.1781 -3.4242 -2.6962
H 1.2709 2.6019 1.3059
O 1.5990 0.5775 1.6192
C -0.5408 -1.1299 -0.2542
C -1.1630 -2.0229 -1.2326
C -1.1194 0.2574 -0.3005
C 1.7069 1.7296 0.8094
H 1.5086 0.6533 -1.0253
H -0.6743 -2.8422 1.1746
H 1.2938 2.3894 -1.1893
H 0.5381 -1.0981 -0.4367

CC(C)(Cl)CC1CC1, C7H13Cl:

Vibrational wavenumbers, cm⁻¹: 70, 107, 157, 254, 259, 286, 296, 331, 354, 373, 424, 506, 595, 780, 808, 844, 860, 891, 939, 956, 993, 1000, 1043, 1052, 1077, 1118, 1146, 1199, 1204, 1212, 1230, 1259, 1300, 1356, 1407, 1421, 1433, 1470, 1477, 1487, 1492, 1501, 1512, 1520, 3012, 3036, 3040, 3068, 3114, 3119, 3136, 3140, 3145, 3148, 3173, 3226, 3239
Zero-point energy: 488 kJ/mol
Entropy at 298.15 K (vibrations below 60 cm^-1 counted as 60): 391.5 J/(mol K)
Rotational constants (GHz): 2.730, 1.044, 0.967

21
C7H13Cl
C 0.4060 -1.1939 -0.1791
H 1.5173 1.4396 -0.0788
H -1.5294 1.7238 -0.5102
H 0.7139 -0.2510 1.7100
C -0.2740 -0.9934 -1.5207
C 0.5039 1.3289 0.2817
H 0.5093 -2.6611 1.4015
C -0.0014 -2.5127 0.4519
C -0.5435 2.1547 -0.4102
C -0.0850 2.5239 0.9739
H -0.2405 2.7868 -1.2309
H 0.5314 3.4022 1.0858
H -1.3526 -0.9189 -1.3698
H 0.0715 -0.0830 -2.0030
C 0.1581 -0.0425 0.7932
H -0.9059 -0.0661 1.0529
H -0.7650 2.3382 1.7926
H -1.0782 -2.5084 0.6302
Cl 2.1966 -1.2844 -0.4881
H 0.2388 -3.3443 -0.2074
H -0.0711 -1.8386 -2.1755

C[C@]1(C#N)CN[C@@H](OC(=O)c2cccnc2)C1, C12H13N3O2:

Vibrational wavenumbers, cm⁻¹: 36, 39, 43, 76, 99, 136, 177, 183, 198, 253, 268, 277, 333, 358, 393, 410, 430, 476, 510, 524, 575, 610, 625, 702, 715, 725, 760, 777, 834, 847, 860, 881, 905, 958, 967, 992, 993, 1000, 1018, 1019, 1040, 1048, 1057, 1124, 1143, 1154, 1167, 1177, 1195, 1220, 1234, 1273, 1294, 1306, 1315, 1339, 1361, 1382, 1405, 1420, 1460, 1464, 1486, 1501, 1509, 1510, 1536, 1620, 1640, 1765, 2283, 3034, 3044, 3087, 3096, 3130, 3131, 3141, 3152, 3177, 3194, 3204, 3217, 3581
Zero-point energy: 632 kJ/mol
Entropy at 298.15 K (vibrations below 60 cm^-1 counted as 60): 512.9 J/(mol K)
Rotational constants (GHz): 0.987, 0.296, 0.244

30
C12H13N3O2
C -2.2195 0.9605 0.9479
H 2.3359 -2.5550 0.0103
C 1.6467 -0.6276 0.5993
C -1.1354 1.6214 1.5201
C 0.2557 1.1231 1.3964
H 2.3563 -0.1948 -2.5190
H 1.3982 -2.4015 -3.4984
N 2.3345 0.0661 -0.4297
H 0.8478 0.4971 -1.9063
H 0.6223 -2.5446 0.4781
C -3.4781 1.5197 1.1074
H -4.5698 3.1565 1.9727
C 1.4093 -1.9855 -0.0196
N -2.5666 3.3458 2.3852
H -0.5220 3.3278 2.6634
C 1.6498 -0.2122 -1.6909
H 1.2876 -3.6586 -2.2624
C -3.5983 2.7009 1.8307
H -4.3524 1.0530 0.6788
N -1.5451 -1.5652 -1.7754
C -1.3597 2.8060 2.2208
C 1.6560 -2.6556 -2.4719
C 1.0647 -1.6435 -1.4927
O 0.3026 -0.1053 0.8613
H -2.0768 0.0477 0.3873
O 1.2393 1.7459 1.7231
H 2.4745 1.0445 -0.2259
H 2.1970 -0.6140 1.5347
H 2.7404 -2.6514 -2.3705
C -0.3949 -1.6013 -1.6548